A relaxed molecule, computed positions (nm). Atoms in the order of the SMILES, hydrogens last

# O=C(O)CC[C@H](O)[C@@H](O)c1cccs1

Angles: O1–C2–O3 122°, O1–C2–C4 127°, O3–C2–C4 112°, C2–C4–C5 116°, C4–C5–C6 115°, C5–C6–O7 112°, C5–C6–C8 112°, O7–C6–C8 105°, C6–C8–O9 109°, C6–C8–C10 112°, O9–C8–C10 108°, C8–C10–C11 128°, C8–C10–S14 121°, C11–C10–S14 111°, C10–C11–C12 113°, C11–C12–C13 112°, C12–C13–S14 111°, C10–S14–C13 92°

atom x y z
O1 -0.3067 0.1687 -0.0869
C2 -0.2291 0.2380 -0.0253
O3 -0.2421 0.3714 -0.0209
C4 -0.1094 0.1915 0.0526
C5 -0.1012 0.0416 0.0780
C6 -0.0824 -0.0448 -0.0467
O7 -0.2057 -0.0883 -0.1015
C8 -0.0057 -0.1737 -0.0168
O9 -0.0068 -0.2563 -0.1316
C10 0.1369 -0.1468 0.0199
C11 0.2377 -0.1046 -0.0623
C12 0.3609 -0.0866 0.0062
C13 0.3512 -0.1156 0.1395
S14 0.1931 -0.1659 0.1810
H15 -0.3190 0.3936 -0.0749
H16 -0.1089 0.2469 0.1465
H17 -0.0214 0.2257 -0.0024
H18 -0.0164 0.0261 0.1448
H19 -0.1903 0.0066 0.1302
H20 -0.0250 0.0104 -0.1223
H21 -0.2618 -0.0103 -0.1119
H22 -0.0564 -0.2239 0.0668
H23 -0.0961 -0.2490 -0.1673
H24 0.2239 -0.0901 -0.1684
H25 0.4523 -0.0542 -0.0410
H26 0.4282 -0.1106 0.2145